Distorted molecules, calculated positions (Å) and forces (eV/Å, ±0.009). Atoms in the order of the SMILES, hydrogens last

# Clc1ccc(C/C=C\c2ccco2)cc1

Energy above the relaxed shape: 6.34 eV

{"atoms": ["Cl", "C", "C", "C", "C", "C", "C", "C", "C", "C", "C", "C", "O", "C", "C", "H", "H", "H", "H", "H", "H", "H", "H", "H", "H", "H"],
 "positions": [[5.37, 0.34, -1.26], [3.7, 0.4, -1.14], [3.04, 1.16, -2.23], [1.52, 1.32, -2.12], [0.87, 0.64, -1.25], [-0.66, 0.58, -1.21], [-0.98, 1.43, -0.14], [-1.77, 1.08, 0.85], [-2.05, -0.31, 1.54], [-2.7, -0.76, 2.52], [-2.7, -2.22, 2.44], [-2.1, -2.56, 1.32], [-1.67, -1.58, 0.77], [1.44, -0.16, -0.12], [2.86, -0.14, -0.19], [3.59, 1.6, -3.05], [1.14, 1.73, -2.99], [-1.02, -0.37, -1.25], [-1.03, 1.13, -2.11], [-0.96, 2.55, -0.12], [-2.01, 1.72, 1.69], [-3.26, -0.1, 3.18], [-3.24, -2.87, 3.16], [-1.79, -3.54, 0.87], [1.01, -0.51, 0.49], [3.44, -0.7, 0.61]],
 "forces": [[1.1, -0.52, 0.59], [-3.48, 3.13, -4.4], [-2.11, -1.22, 3.56], [7.72, 0.15, -2.74], [-3.31, -4.61, 5.33], [2.69, 3.22, -3.69], [-2.82, 2.57, 2.13], [-0.67, -3.67, 4.85], [3.68, 1.11, -8.29], [-3.15, -2.06, 4.41], [-2.85, -0.64, 3.54], [-1.25, -6.25, 2.87], [3.74, 9.17, -5.04], [13.37, 11.5, -18.87], [0.35, -2.48, 3.31], [0.09, 0.08, -0.01], [-1.36, 1.12, -1.33], [-1.03, -2.4, 0.54], [0.26, -0.68, 0.18], [0.83, -1.14, -0.98], [-0.11, 0.94, -0.4], [0.25, -0.53, 0.21], [0.59, 0.55, -0.67], [-0.67, 0.79, 0.61], [-10.91, -8.76, 15.15], [-0.94, 0.65, -0.83]]}

Bond to hydrogen, length, relaxed length, force on H away from its neighbour:
C3–H16 1.08 1.08 0.09
C4–H17 1.03 1.09 2.06
C6–H18 1.02 1.08 2.59
C6–H19 1.12 1.09 -0.57
C7–H20 1.12 1.09 -1.14
C8–H21 1.08 1.08 0.27
C10–H22 1.09 1.08 -0.32
C11–H23 1.11 1.08 -1.04
C12–H24 1.12 1.08 -1.12
C14–H25 0.82 1.08 20.62
C15–H26 1.14 1.07 -1.39

# CC(C)CC(=S)CCl

Energy above the relaxed shape: 2.58 eV

{"atoms": ["C", "C", "C", "C", "C", "S", "C", "Cl", "H", "H", "H", "H", "H", "H", "H", "H", "H", "H", "H"],
 "positions": [[-1.56, 1.33, 0.59], [-0.28, 0.46, 0.43], [-0.11, -0.27, 1.68], [-0.51, -0.34, -0.93], [0.78, -1.19, -1.01], [0.72, -2.86, -1.12], [2.03, -0.37, -1.24], [1.96, 1.02, -2.46], [-1.51, 1.97, 1.38], [-1.86, 2.09, -0.4], [-2.43, 0.81, 0.57], [0.47, 1.26, 0.36], [-1.14, -1.05, 1.83], [-0.21, 0.27, 2.6], [0.69, -1.0, 1.57], [-1.32, -0.94, -0.71], [-0.72, 0.29, -1.68], [2.92, -0.95, -1.51], [2.31, -0.11, -0.28]],
 "forces": [[0.83, 2.19, -5.07], [-2.44, 3.27, -1.88], [-3.3, -4.52, 0.61], [3.9, -1.99, 5.53], [-1.73, -0.41, -3.12], [0.45, 1.65, 0.56], [0.77, -1.33, -1.35], [-0.27, -1.1, 1.34], [0.09, 1.56, 2.27], [1.55, -1.94, 2.42], [-2.35, -2.04, 0.59], [0.53, -0.55, -0.44], [2.67, 1.92, -0.65], [0.78, 0.51, 0.07], [0.44, 0.1, 0.79], [-1.46, -1.37, 0.06], [-0.19, 2.37, -2.94], [-0.69, -0.19, -0.61], [0.4, 1.88, 1.79]]}

Bond to hydrogen, length, relaxed length, force on H away from its neighbour:
C1–H9 1.02 1.10 2.75
C1–H10 1.28 1.09 -3.38
C1–H11 1.01 1.09 3.05
C2–H12 1.10 1.09 -0.01
C3–H13 1.30 1.08 -3.34
C3–H14 1.07 1.09 0.24
C3–H15 1.09 1.09 0.18
C4–H16 1.03 1.09 1.96
C4–H17 1.00 1.09 3.73
C7–H18 1.10 1.08 -0.31
C7–H19 1.03 1.09 2.24